Computed geometry (gas phase, Å, at the energy minimum):

50
C16H27N3O4
C -2.454 -0.015 -1.921
H 0.309 -0.465 -1.038
H -1.747 4.263 -3.988
N 2.532 -3.141 2.227
H -1.603 2.342 -2.813
H -1.010 5.194 -0.521
H -3.961 1.228 -2.791
C -2.592 4.591 -3.372
H 1.962 -3.357 1.422
C -0.112 1.595 -0.601
H -2.929 3.629 -0.413
C 4.606 -5.774 2.100
C 0.448 -1.393 1.257
O 2.605 -1.933 4.152
O -3.314 3.445 -2.944
H -3.281 5.174 -3.976
H 0.881 1.803 -0.205
H -2.848 5.816 -1.802
C 0.748 -1.542 2.726
H -2.403 -0.027 0.236
N -2.074 5.397 -2.303
C 3.671 -3.953 2.520
H 3.969 -4.507 0.433
H -1.713 -0.008 -2.727
H -3.146 -0.821 -2.167
H 0.725 -0.578 3.221
H 5.473 -3.895 1.170
H -0.674 3.208 0.726
H -0.049 1.777 -1.674
C -0.362 0.110 -0.400
C -1.286 4.586 -1.382
C -2.015 3.318 -0.930
C 2.063 -2.220 3.099
H -1.816 1.905 0.683
N 3.385 -5.367 2.837
H -0.357 4.308 -1.891
H -0.051 -2.155 3.150
H -3.867 1.376 -1.049
H 5.496 -5.846 2.730
C -1.789 -0.385 -0.592
H 4.496 -6.685 1.519
O 0.563 -2.274 0.435
C -2.477 2.572 -2.185
H -1.750 -1.471 -0.502
H 4.242 -3.439 3.293
O 0.013 -0.163 0.980
H 3.371 -5.588 3.824
C -1.164 2.505 0.049
C -3.262 1.289 -1.956
C 4.546 -4.430 1.352
SMILES: O=C(CC(=O)O[C@H]1CCC[C@H]2OCNC[C@@H]2CC1)N[C@@H]1CCN1

50
C16H27N3O4
C -6.968 -0.931 1.624
C -2.177 0.759 1.954
N -4.467 0.458 1.125
H 1.762 1.646 -0.500
H 0.390 2.178 -1.432
O -2.171 -0.677 0.016
H 7.137 -0.063 -1.391
C 2.267 -0.843 0.449
H -7.510 0.107 -0.237
H 2.299 -1.587 1.248
H 4.633 -1.709 1.459
C 6.180 0.036 -0.887
C 4.735 -0.893 0.743
H -6.270 -1.728 1.890
H 6.249 -1.855 -0.220
O 5.190 -0.093 -1.896
H -6.001 1.824 0.800
H -1.614 1.639 2.246
H -4.055 -0.233 0.516
C 2.936 0.044 -2.577
C -5.885 0.775 1.064
C 3.875 0.100 -1.375
N -6.663 0.378 2.240
H -6.044 -0.883 -0.445
C -6.633 -0.299 0.257
H 4.649 0.041 1.308
H 6.101 1.032 -0.437
O -4.056 1.995 2.728
H 0.297 -1.701 0.176
H 3.841 1.101 -0.916
H -2.041 0.007 2.736
C 1.072 1.339 -1.288
H 2.201 0.123 0.957
C 0.244 0.173 -0.791
C -3.655 1.137 1.958
C -1.622 0.173 0.683
H 3.646 -1.924 -0.791
H 2.524 -0.960 -2.673
H 3.558 0.198 -3.458
H 1.119 0.859 -3.383
H 2.281 2.056 -2.870
N 6.070 -0.935 0.162
H 1.238 -1.657 -1.281
C 1.830 1.102 -2.590
C 1.001 -1.085 -0.384
H -7.988 -1.274 1.782
H -6.157 0.391 3.115
H -0.525 -0.088 -1.516
O -0.430 0.694 0.393
C 3.603 -0.949 -0.289
SMILES: O=C(CC(=O)O[C@H]1CCC[C@@H]2OCNC[C@H]2CC1)N[C@H]1CCN1

30
C11H9N5O5
C 1.786 0.883 4.336
C -0.277 1.147 2.081
O -2.114 0.007 -0.956
H 1.027 -0.136 1.188
H -0.960 2.098 0.307
N -2.858 -2.722 -3.013
H 3.373 0.567 5.881
H -0.753 -1.171 -5.131
C -0.987 0.084 -0.193
C -1.261 -0.463 -3.173
N 3.533 -0.393 3.996
O -0.034 -0.621 -0.386
N -2.798 -1.880 -1.981
C -0.444 0.781 -3.237
N 0.859 0.414 2.019
O -0.617 1.813 3.041
H -2.225 -3.197 -4.889
H 0.723 1.696 -4.362
C 1.785 0.298 3.053
C -1.152 1.160 0.834
C -2.136 -2.468 -4.096
H 4.391 -0.901 4.082
H -2.187 1.197 1.161
N 2.843 -0.475 2.843
C 2.941 0.403 4.909
H 1.051 1.541 4.754
O -0.373 1.619 -2.377
C -2.038 -0.808 -2.057
C -1.318 -1.348 -4.230
O 0.219 0.873 -4.403
SMILES: O=C(CC(=O)Oc1nnccc1C(=O)O)Nc1cc[nH]n1

37
C12H15F2N5O2S
F 5.745 -3.117 -1.562
N 2.152 -2.064 0.742
H -2.805 2.187 2.684
H -2.343 1.919 -1.564
C -0.802 1.852 0.020
H -4.341 3.300 -0.669
S 6.559 -2.549 0.830
H -4.150 4.023 0.935
H -3.761 1.100 0.171
H 3.050 -3.609 -1.865
N 3.496 -2.237 0.955
C 3.972 -2.880 -0.082
F 5.410 -4.695 -0.133
C -3.762 3.263 0.254
O 0.445 -0.055 -1.583
N 2.992 -3.146 -0.973
C -0.553 -1.899 -0.427
H 0.252 2.124 -0.026
C -2.272 3.475 0.021
H -1.501 0.103 0.911
C -0.285 -0.420 -0.675
C 0.549 -2.696 -1.065
N -2.605 1.803 1.771
H -1.494 -2.183 -0.896
H 5.597 -2.103 1.652
H -0.595 -2.107 0.643
H -4.701 1.719 1.524
N -0.930 0.428 0.145
H -1.983 4.521 -0.025
C 5.383 -3.340 -0.269
H -1.041 3.088 -1.823
C 1.876 -2.612 -0.418
C -1.575 2.616 1.124
C -1.630 2.577 -1.068
C -3.808 1.887 0.926
O 0.413 -3.384 -2.052
H -0.955 3.108 1.869
SMILES: O=C(CC(=O)c1nnc(C(F)(F)S)[nH]1)N[C@H]1C[C@H]2CCN[C@H]21

37
C12H15F2N5O2S
C -0.361 -0.873 2.118
F 0.283 -2.509 -2.847
H -1.308 2.969 0.211
H -2.876 1.476 -1.932
N 0.766 -2.976 1.400
N 1.795 0.952 1.330
C -0.188 -3.511 -2.046
H 1.192 -5.187 -1.297
N -0.529 -1.996 -0.096
C 1.979 0.034 2.327
C -1.794 1.376 -1.935
H 0.345 0.309 3.728
C -1.068 2.784 -1.903
H 1.068 -1.322 3.641
H 0.604 1.045 -1.082
C 0.609 1.669 0.950
N -1.377 0.567 -0.730
H -1.509 0.827 -2.829
H -0.063 1.783 1.798
H -1.025 -1.200 -0.550
O 3.084 -0.379 2.605
H -1.764 3.594 -2.103
H 1.690 3.018 -0.408
C 0.735 -0.461 3.064
N 0.789 -3.722 0.254
O -1.441 -0.320 2.064
F -1.523 -3.546 -2.300
C -0.029 -1.954 1.165
C -0.169 1.299 -0.346
C 0.028 -3.106 -0.622
H 2.653 1.193 0.859
H -2.067 0.696 0.003
C 0.820 3.056 0.249
S 0.561 -5.083 -2.477
H 0.870 3.933 0.886
C -0.502 2.755 -0.498
H -0.279 2.811 -2.653
SMILES: O=C(CC(=O)c1nnc(C(F)(F)S)[nH]1)N[C@H]1C[C@H]2CCN[C@@H]21

37
C12H15F2N5O2S
C 0.503 0.309 1.745
H 0.219 -0.029 0.744
H -0.698 1.297 3.346
C -2.352 1.761 -1.805
C -2.054 2.154 -0.352
C -0.339 2.222 1.376
C -2.545 0.272 -1.870
H 2.698 -0.557 0.162
C -0.060 -2.287 -1.704
H 3.717 0.149 1.420
H 2.070 -0.281 3.132
S 1.975 -3.906 -0.770
N -0.075 -0.150 -1.974
H -1.736 0.571 2.090
C -1.318 -0.562 -1.865
O -3.621 -0.284 -1.879
C 1.724 -0.506 2.123
N -1.357 -1.908 -1.700
O -2.947 2.472 0.411
H 1.631 -1.585 2.011
H -3.278 2.243 -2.100
H -0.072 1.739 -0.663
C -0.768 1.016 2.297
H -0.563 3.221 1.741
C 1.100 1.673 1.563
H 2.452 -2.768 -1.294
N 2.185 1.446 0.637
F 0.363 -4.283 -2.805
N -0.756 2.072 0.004
C 0.380 -3.712 -1.575
H 1.434 2.044 2.541
C 2.697 0.083 1.043
F -0.550 -4.384 -0.848
H -1.528 2.050 -2.456
H -2.184 -2.470 -1.579
N 0.730 -1.254 -1.868
H 2.922 2.132 0.722
SMILES: O=C(CC(=O)c1nnc(C(F)(F)S)[nH]1)N[C@H]1C[C@@H]2CCN[C@H]21